**Enthalpies of homolysis (calculated, gas phase, 298.15 K, machine-learned potential, ±0.5 kcal/mol)**

**O=C(O)N1CC(CO)CC1=O**

| bond | radicals formed | enthalpy of homolysis (kcal/mol) |
| --- | --- | --- |
| C-C | O=C(O)N1C[CH]CC1=O + [CH2]O | 85.2 |
| C-H | O=C(O)N1CC(CO)[CH]C1=O + [H] | 94.8 |
| C-H | O=C(O)N1CC([CH]O)CC1=O + [H] | 95.0 |
| C-O | [CH2]C1CC(=O)N(C(=O)O)C1 + [OH] | 95.2 |
| C-H | O=C(O)N1[CH]C(CO)CC1=O + [H] | 95.8 |
| C-H | O=C(O)N1C[C](CO)CC1=O + [H] | 98.1 |
| O-H | [O]CC1CC(=O)N(C(=O)O)C1 + [H] | 105.9 |
| C-N | O=[C]O + O=C1CC(CO)C[N]1 | 106.9 |
| C-O | O=[C]N1CC(CO)CC1=O + [OH] | 113.8 |
| O-H | [O]C(=O)N1CC(CO)CC1=O + [H] | 115.3 |

**O=C(O)N1CC(Cc2ccccc2)CC1=O**

| bond | radicals formed | enthalpy of homolysis (kcal/mol) |
| --- | --- | --- |
| C-C | O=C(O)N1C[CH]CC1=O + [CH2]c1ccccc1 | 76.8 |
| C-H | O=C(O)N1CC([CH]c2ccccc2)CC1=O + [H] | 89.5 |
| C-H | O=C(O)N1CC(Cc2ccccc2)[CH]C1=O + [H] | 94.6 |
| C-H | O=C(O)N1[CH]C(Cc2ccccc2)CC1=O + [H] | 95.1 |
| C-H | O=C(O)N1C[C](Cc2ccccc2)CC1=O + [H] | 97.1 |
| C-C | [CH2]C1CC(=O)N(C(=O)O)C1 + [c]1ccccc1 | 104.4 |
| C-N | O=[C]O + O=C1CC(Cc2ccccc2)C[N]1 | 107.6 |
| C-H | O=C(O)N1CC(Cc2[c]cccc2)CC1=O + [H] | 112.0 |
| C-H | O=C(O)N1CC(Cc2c[c]ccc2)CC1=O + [H] | 112.8 |
| C-H | O=C(O)N1CC(Cc2cc[c]cc2)CC1=O + [H] | 113.2 |
| C-O | O=[C]N1CC(Cc2ccccc2)CC1=O + [OH] | 114.1 |
| O-H | [O]C(=O)N1CC(Cc2ccccc2)CC1=O + [H] | 115.5 |

**O=C(O)N1CC(Cl)CC1=O**

| bond | radicals formed | enthalpy of homolysis (kcal/mol) |
| --- | --- | --- |
| C-Cl | O=C(O)N1C[CH]CC1=O + [Cl] | 81.2 |
| C-H | O=C(O)N1[CH]C(Cl)CC1=O + [H] | 94.2 |
| C-H | O=C(O)N1CC(Cl)[CH]C1=O + [H] | 95.6 |
| C-H | O=C(O)N1C[C](Cl)CC1=O + [H] | 96.4 |
| C-N | O=[C]O + O=C1CC(Cl)C[N]1 | 106.4 |
| C-O | O=[C]N1CC(Cl)CC1=O + [OH] | 113.9 |
| O-H | [O]C(=O)N1CC(Cl)CC1=O + [H] | 115.5 |

**O=C(O)N1CC(F)CC1=O**

| bond | radicals formed | enthalpy of homolysis (kcal/mol) |
| --- | --- | --- |
| C-H | O=C(O)N1[CH]C(F)CC1=O + [H] | 95.9 |
| C-H | O=C(O)N1CC(F)[CH]C1=O + [H] | 97.8 |
| C-H | O=C(O)N1C[C](F)CC1=O + [H] | 100.8 |
| C-N | O=[C]O + O=C1CC(F)C[N]1 | 106.7 |
| C-F | O=C(O)N1C[CH]CC1=O + [F] | 111.5 |
| C-O | O=[C]N1CC(F)CC1=O + [OH] | 114.0 |
| O-H | [O]C(=O)N1CC(F)CC1=O + [H] | 115.5 |

**O=C(O)N1CC(O)CC1=O**

| bond | radicals formed | enthalpy of homolysis (kcal/mol) |
| --- | --- | --- |
| C-O | O=C(O)N1C[CH]CC1=O + [OH] | 93.7 |
| C-H | O=C(O)N1C[C](O)CC1=O + [H] | 95.8 |
| C-H | O=C(O)N1[CH]C(O)CC1=O + [H] | 95.9 |
| C-H | O=C(O)N1CC(O)[CH]C1=O + [H] | 97.2 |
| C-N | O=[C]O + O=C1CC(O)C[N]1 | 107.2 |
| O-H | [O]C1CC(=O)N(C(=O)O)C1 + [H] | 107.6 |
| C-O | O=[C]N1CC(O)CC1=O + [OH] | 114.2 |
| O-H | [O]C(=O)N1CC(O)CC1=O + [H] | 115.6 |

**O=C(O)N1CC(S)CC1=O**

| bond | radicals formed | enthalpy of homolysis (kcal/mol) |
| --- | --- | --- |
| C-S | O=C(O)N1C[CH]CC1=O + [SH] | 71.3 |
| S-H | O=C(O)N1CC([S])CC1=O + [H] | 87.9 |
| C-H | O=C(O)N1C[C](S)CC1=O + [H] | 92.1 |
| C-H | O=C(O)N1CC(S)[CH]C1=O + [H] | 93.7 |
| C-H | O=C(O)N1[CH]C(S)CC1=O + [H] | 94.4 |
| C-N | O=[C]O + O=C1CC(S)C[N]1 | 106.4 |
| C-O | O=[C]N1CC(S)CC1=O + [OH] | 113.7 |
| O-H | [O]C(=O)N1CC(S)CC1=O + [H] | 115.2 |

**O=C1CC(Br)CN1C1CC1**

| bond | radicals formed | enthalpy of homolysis (kcal/mol) |
| --- | --- | --- |
| C-Br | O=C1C[CH]CN1C1CC1 + [Br] | 68.7 |
| C-H | O=C1CC(Br)[CH]N1C1CC1 + [H] | 88.6 |
| C-H | O=C1[CH]C(Br)CN1C1CC1 + [H] | 94.0 |
| C-H | O=C1C[C](Br)CN1C1CC1 + [H] | 97.4 |
| C-H | O=C1CC(Br)CN1[C]1CC1 + [H] | 101.6 |
| C-N | O=C1CC(Br)C[N]1 + [CH]1CC1 | 103.7 |
| C-H | O=C1CC(Br)CN1C1[CH]C1 + [H] | 109.7 |

**O=C1CC(Br)CN1CO**

| bond | radicals formed | enthalpy of homolysis (kcal/mol) |
| --- | --- | --- |
| C-Br | O=C1C[CH]CN1CO + [Br] | 68.1 |
| C-H | O=C1CC(Br)[CH]N1CO + [H] | 89.1 |
| C-O | [CH2]N1CC(Br)CC1=O + [OH] | 91.4 |
| C-H | O=C1CC(Br)CN1[CH]O + [H] | 91.7 |
| C-H | O=C1[CH]C(Br)CN1CO + [H] | 93.8 |
| C-N | O=C1CC(Br)C[N]1 + [CH2]O | 96.5 |
| C-H | O=C1C[C](Br)CN1CO + [H] | 97.2 |
| O-H | [O]CN1CC(Br)CC1=O + [H] | 106.8 |